**Isomers (calculated, isolated molecules, 298.15 K)**

C7H12O4 (±0.5 kcal/mol):

isomer: relative enthalpy (kcal/mol)
COC(=O)OC[C@@H]1CCOC1: 11.5
COC(=O)O[C@@H]1CC[C@@H](O)C1: 0.0
COC(=O)[C@@H]1CO[C@H]1CCO: 30.2
CO[C@@]1(C(=O)O)CCCOC1: 11.9

C6H5F3O (±0.2 kcal/mol):

CC#C[C@@H]1O[C@H]1C(F)(F)F: 0.0
CC#C[C@@H]1O[C@@H]1C(F)(F)F: 1.8

C15H25N5O2S (±0.3 kcal/mol):

C[C@@H]1OS[C@@H](N(C)[C@@]23CCNC[C@@H]2c2nonc2C3)[C@@H]1N(C)C: 5.4
C[C@@H]1OS[C@H](N(C)[C@@]23CCNC[C@@H]2c2nonc2C3)[C@H]1N(C)C: 0.0
C[C@@H]1OS[C@H](N(C)[C@@]23CCNC[C@H]2c2nonc2C3)[C@@H]1N(C)C: 15.6
C[C@@H]1OS[C@H](N(C)[C@@]23CCNC[C@@H]2c2nonc2C3)[C@@H]1N(C)C: 8.2

C14H17BrF2N2O (±0.3 kcal/mol):

C#C[C@@]1([C@@H](O)N2CC[C@H](F)[C@H]2C)CCN[C@@]1(Br)C#CF: 0.0
C#C[C@@]1([C@@H](O)N2CC[C@H](F)[C@H]2C)CCN[C@]1(Br)C#CF: 5.7
C#C[C@@]1([C@@H](O)N2CC[C@@H](F)[C@H]2C)CCN[C@@]1(Br)C#CF: 0.5
C#C[C@@]1([C@@H](O)N2CC[C@@H](F)[C@@H]2C)CCN[C@]1(Br)C#CF: 4.1

C8H19NSi (±0.2 kcal/mol):

CC(C)[C@@H]1N[C@H]1[Si](C)(C)C: 0.0
CC(C)[C@@H]1N[C@@H]1[Si](C)(C)C: 1.8

C11H23ClN2O (±0.7 kcal/mol):

CNCN(C)[C@@H](C)O[C@H]1CCC[C@H](Cl)C1: 0.0
CC(C)[C@@H]1C[C@H](Cl)[C@@H](N(C)C)[C@H](NO)C1: 24.2